Isomers of C10H8N8O3, computed (gas phase, 298.15 K, ±0.9 kcal/mol):

| isomer | enthalpy above the lowest of these (kcal/mol) |
| --- | --- |
| N#CNCc1c(C(=O)Oc2ncncn2)ncn1/C=N\O | 14.8 |
| N#CNC(=O)c1nnn(C(=O)CC(=O)Nc2cc[nH]c2)n1 | 0.0 |